Computed conformers (gas phase, atoms numbered as in the SMILES, hydrogens last, machine-learned potential, ±0.4 kJ/mol)

OB(O)[C@@H]1OC[C@H]2SCC[C@@H]21:

conformer: shape, energy above the lowest (kJ/mol)
1: H12-O1-B2-O3 179°; O1-B2-O3-H13 -2°; O1-B2-C4-O5 0°; hydrogen bond O1-H···O5 2.11 Å, 0.00
2: H12-O1-B2-O3 1°; O1-B2-O3-H13 2°; O1-B2-C4-O5 -152°, 31.00

C#Cc1cccc(/C=C/CC(N)=O)c1:

1: C6-C7-C8-C9 -13°; C8-C9-C10-C11 110°; C9-C10-C11-N12 -29°; C10-C11-N12-H23 3°, 0.00
2: C6-C7-C8-C9 -167°; C8-C9-C10-C11 112°; C9-C10-C11-N12 -30°; C10-C11-N12-H23 -177°, 0.00
3: C6-C7-C8-C9 11°; C8-C9-C10-C11 111°; C9-C10-C11-N12 -30°; C10-C11-N12-H23 -175°, 0.04
4: C6-C7-C8-C9 162°; C8-C9-C10-C11 -112°; C9-C10-C11-N12 34°; C10-C11-N12-H23 -3°, 0.16
5: C6-C7-C8-C9 11°; C8-C9-C10-C11 123°; C9-C10-C11-N12 -109°; C10-C11-N12-H23 10°, 3.33

C#Cc1cccc(/C=C\CC(N)=O)c1:

1: C6-C7-C8-C9 132°; C8-C9-C10-C11 115°; C9-C10-C11-N12 -122°; C10-C11-N12-H23 -2°, 0.00
2: C6-C7-C8-C9 46°; C8-C9-C10-C11 -106°; C9-C10-C11-N12 -132°; C10-C11-N12-H23 -6°, 0.18
3: C6-C7-C8-C9 -61°; C8-C9-C10-C11 -99°; C9-C10-C11-N12 82°; C10-C11-N12-H23 -11°, 2.18
4: C6-C7-C8-C9 125°; C8-C9-C10-C11 -104°; C9-C10-C11-N12 85°; C10-C11-N12-H23 -170°, 2.38
5: C6-C7-C8-C9 -88°; C8-C9-C10-C11 -107°; C9-C10-C11-N12 97°; C10-C11-N12-H23 -171°, 3.90

OB(O)[C@@]1(C[C@@H]2Cc3n[nH]nc32)Cc2ncncc2O1:

1: H21-O1-B2-O3 -180°; O1-B2-O3-H22 -7°; O1-B2-C4-C5 121°; B2-C4-C5-C6 -60°; C4-C5-C6-C7 176°, 0.00
2: H21-O1-B2-O3 -6°; O1-B2-O3-H22 179°; O1-B2-C4-C5 -59°; B2-C4-C5-C6 -62°; C4-C5-C6-C7 173°, 0.04
3: H21-O1-B2-O3 179°; O1-B2-O3-H22 0°; O1-B2-C4-C5 119°; B2-C4-C5-C6 -174°; C4-C5-C6-C7 178°, 0.36
4: H21-O1-B2-O3 0°; O1-B2-O3-H22 -175°; O1-B2-C4-C5 -80°; B2-C4-C5-C6 55°; C4-C5-C6-C7 -83°, 8.17
5: H21-O1-B2-O3 -3°; O1-B2-O3-H22 4°; O1-B2-C4-C5 23°; B2-C4-C5-C6 63°; C4-C5-C6-C7 175°, 27.79